Calculated enthalpies of homolysis (isolated molecules, 298.15 K, some bonds left out, machine-learned potential, ±0.5 kcal/mol)

**C#CCCC(=O)ON=CCC(=O)O**

{"bond": "N-O", "radicals_formed": "C#CCCC([O])=O + [N]=CCC(=O)O", "enthalpy_of_homolysis_kcal_per_mol": 52.1}
{"bond": "C-O", "radicals_formed": "C#CCC[C]=O + [O]N=CCC(=O)O", "enthalpy_of_homolysis_kcal_per_mol": 73.1}
{"bond": "C-C", "radicals_formed": "C#C[CH2] + [CH2]C(=O)ON=CCC(=O)O", "enthalpy_of_homolysis_kcal_per_mol": 75.2}
{"bond": "C-C", "radicals_formed": "C#CCCC(=O)ON=C[CH2] + O=[C]O", "enthalpy_of_homolysis_kcal_per_mol": 78.4}
{"bond": "C-H", "radicals_formed": "C#CCCC(=O)ON=C[CH]C(=O)O + [H]", "enthalpy_of_homolysis_kcal_per_mol": 84.4}
{"bond": "C-H", "radicals_formed": "C#C[CH]CC(=O)ON=CCC(=O)O + [H]", "enthalpy_of_homolysis_kcal_per_mol": 89.7}
{"bond": "C-C", "radicals_formed": "[CH]=NOC(=O)CCC#C + [CH2]C(=O)O", "enthalpy_of_homolysis_kcal_per_mol": 92.2}
{"bond": "C-C", "radicals_formed": "C#CC[CH2] + O=[C]ON=CCC(=O)O", "enthalpy_of_homolysis_kcal_per_mol": 92.2}
{"bond": "C-H", "radicals_formed": "C#CC[CH]C(=O)ON=CCC(=O)O + [H]", "enthalpy_of_homolysis_kcal_per_mol": 95.4}
{"bond": "C-H", "radicals_formed": "C#CCCC(=O)ON=[C]CC(=O)O + [H]", "enthalpy_of_homolysis_kcal_per_mol": 105.7}
{"bond": "C-O", "radicals_formed": "C#CCCC(=O)ON=CC[C]=O + [OH]", "enthalpy_of_homolysis_kcal_per_mol": 109.9}
{"bond": "O-H", "radicals_formed": "C#CCCC(=O)ON=CCC([O])=O + [H]", "enthalpy_of_homolysis_kcal_per_mol": 111.1}
{"bond": "C-C", "radicals_formed": "[C]#C + [CH2]CC(=O)ON=CCC(=O)O", "enthalpy_of_homolysis_kcal_per_mol": 124.6}
{"bond": "C-H", "radicals_formed": "[C]#CCCC(=O)ON=CCC(=O)O + [H]", "enthalpy_of_homolysis_kcal_per_mol": 133.3}

**CC(=O)c1cccc(C(C)=O)n1**

{"bond": "C-C", "radicals_formed": "[CH3] + CC(=O)c1cccc([C]=O)n1", "enthalpy_of_homolysis_kcal_per_mol": 88.7}
{"bond": "C-C", "radicals_formed": "C[C]=O + CC(=O)c1ccc[c]n1", "enthalpy_of_homolysis_kcal_per_mol": 94.1}
{"bond": "C-H", "radicals_formed": "[CH2]C(=O)c1cccc(C(C)=O)n1 + [H]", "enthalpy_of_homolysis_kcal_per_mol": 95.7}
{"bond": "C-H", "radicals_formed": "CC(=O)c1c[c]cc(C(C)=O)n1 + [H]", "enthalpy_of_homolysis_kcal_per_mol": 112.3}
{"bond": "C-H", "radicals_formed": "CC(=O)c1[c]ccc(C(C)=O)n1 + [H]", "enthalpy_of_homolysis_kcal_per_mol": 115.4}

**C=CC=CC(=O)OCc1ccc(Cl)cc1**

{"bond": "C-O", "radicals_formed": "C=CC=CC([O])=O + [CH2]c1ccc(Cl)cc1", "enthalpy_of_homolysis_kcal_per_mol": 76.6}
{"bond": "C-H", "radicals_formed": "C=CC=CC(=O)O[CH]c1ccc(Cl)cc1 + [H]", "enthalpy_of_homolysis_kcal_per_mol": 85.6}
{"bond": "C-Cl", "radicals_formed": "C=CC=CC(=O)OCc1cc[c]cc1 + [Cl]", "enthalpy_of_homolysis_kcal_per_mol": 97.0}
{"bond": "C-H", "radicals_formed": "C=[C]C=CC(=O)OCc1ccc(Cl)cc1 + [H]", "enthalpy_of_homolysis_kcal_per_mol": 98.8}
{"bond": "C-O", "radicals_formed": "C=CC=C[C]=O + [O]Cc1ccc(Cl)cc1", "enthalpy_of_homolysis_kcal_per_mol": 99.7}
{"bond": "C-C", "radicals_formed": "[CH2]OC(=O)C=CC=C + Clc1cc[c]cc1", "enthalpy_of_homolysis_kcal_per_mol": 102.1}
{"bond": "C-C", "radicals_formed": "[CH]=CC=C + O=[C]OCc1ccc(Cl)cc1", "enthalpy_of_homolysis_kcal_per_mol": 107.2}
{"bond": "C-H", "radicals_formed": "C=C[C]=CC(=O)OCc1ccc(Cl)cc1 + [H]", "enthalpy_of_homolysis_kcal_per_mol": 110.3}
{"bond": "C-H", "radicals_formed": "[CH]=CC=CC(=O)OCc1ccc(Cl)cc1 + [H]", "enthalpy_of_homolysis_kcal_per_mol": 112.1}
{"bond": "C-H", "radicals_formed": "C=CC=CC(=O)OCc1[c]cc(Cl)cc1 + [H]", "enthalpy_of_homolysis_kcal_per_mol": 113.0}
{"bond": "C-H", "radicals_formed": "C=CC=[C]C(=O)OCc1ccc(Cl)cc1 + [H]", "enthalpy_of_homolysis_kcal_per_mol": 113.3}
{"bond": "C-H", "radicals_formed": "C=CC=CC(=O)OCc1c[c]c(Cl)cc1 + [H]", "enthalpy_of_homolysis_kcal_per_mol": 114.5}
{"bond": "C-C", "radicals_formed": "[CH]=C + [CH]=CC(=O)OCc1ccc(Cl)cc1", "enthalpy_of_homolysis_kcal_per_mol": 118.3}

**CCOc1ccnc(C(C)(C)C)n1**

{"bond": "C-O", "radicals_formed": "[CH2]C + CC(C)(C)c1nccc([O])n1", "enthalpy_of_homolysis_kcal_per_mol": 81.8}
{"bond": "C-C", "radicals_formed": "[CH3] + [CH2]Oc1ccnc(C(C)(C)C)n1", "enthalpy_of_homolysis_kcal_per_mol": 90.3}
{"bond": "C-H", "radicals_formed": "C[CH]Oc1ccnc(C(C)(C)C)n1 + [H]", "enthalpy_of_homolysis_kcal_per_mol": 97.5}
{"bond": "C-C", "radicals_formed": "CCOc1ccn[c]n1 + C[C](C)C", "enthalpy_of_homolysis_kcal_per_mol": 98.6}
{"bond": "C-H", "radicals_formed": "[CH2]COc1ccnc(C(C)(C)C)n1 + [H]", "enthalpy_of_homolysis_kcal_per_mol": 102.8}
{"bond": "C-H", "radicals_formed": "[CH2]C(C)(C)c1nccc(OCC)n1 + [H]", "enthalpy_of_homolysis_kcal_per_mol": 102.9}
{"bond": "C-O", "radicals_formed": "CC[O] + CC(C)(C)c1n[c]ccn1", "enthalpy_of_homolysis_kcal_per_mol": 105.7}
{"bond": "C-H", "radicals_formed": "CCOc1c[c]nc(C(C)(C)C)n1 + [H]", "enthalpy_of_homolysis_kcal_per_mol": 107.3}
{"bond": "C-H", "radicals_formed": "CCOc1[c]cnc(C(C)(C)C)n1 + [H]", "enthalpy_of_homolysis_kcal_per_mol": 115.9}

**C#CC1CC(C=C)C(=O)O1**

{"bond": "C-H", "radicals_formed": "C#CC1C[C](C=C)C(=O)O1 + [H]", "enthalpy_of_homolysis_kcal_per_mol": 80.4}
{"bond": "C-H", "radicals_formed": "C#C[C]1CC(C=C)C(=O)O1 + [H]", "enthalpy_of_homolysis_kcal_per_mol": 86.6}
{"bond": "C-C", "radicals_formed": "C#CC1C[CH]C(=O)O1 + [CH]=C", "enthalpy_of_homolysis_kcal_per_mol": 95.8}
{"bond": "C-H", "radicals_formed": "C#CC1[CH]C(C=C)C(=O)O1 + [H]", "enthalpy_of_homolysis_kcal_per_mol": 101.1}
{"bond": "C-H", "radicals_formed": "C#CC1CC([C]=C)C(=O)O1 + [H]", "enthalpy_of_homolysis_kcal_per_mol": 109.0}
{"bond": "C-H", "radicals_formed": "[CH]=CC1CC(C#C)OC1=O + [H]", "enthalpy_of_homolysis_kcal_per_mol": 111.0}
{"bond": "C-C", "radicals_formed": "[C]#C + C=CC1C[CH]OC1=O", "enthalpy_of_homolysis_kcal_per_mol": 120.5}
{"bond": "C-H", "radicals_formed": "[C]#CC1CC(C=C)C(=O)O1 + [H]", "enthalpy_of_homolysis_kcal_per_mol": 133.6}

**NC(=O)c1ccc(CF)cc1**

{"bond": "C-H", "radicals_formed": "NC(=O)c1ccc([CH]F)cc1 + [H]", "enthalpy_of_homolysis_kcal_per_mol": 86.7}
{"bond": "C-N", "radicals_formed": "[NH2] + O=[C]c1ccc(CF)cc1", "enthalpy_of_homolysis_kcal_per_mol": 98.0}
{"bond": "C-F", "radicals_formed": "[CH2]c1ccc(C(N)=O)cc1 + [F]", "enthalpy_of_homolysis_kcal_per_mol": 98.4}
{"bond": "C-C", "radicals_formed": "N[C]=O + FCc1cc[c]cc1", "enthalpy_of_homolysis_kcal_per_mol": 100.7}
{"bond": "C-C", "radicals_formed": "NC(=O)c1cc[c]cc1 + [CH2]F", "enthalpy_of_homolysis_kcal_per_mol": 103.6}
{"bond": "N-H", "radicals_formed": "[NH]C(=O)c1ccc(CF)cc1 + [H]", "enthalpy_of_homolysis_kcal_per_mol": 110.5}
{"bond": "C-H", "radicals_formed": "NC(=O)c1[c]cc(CF)cc1 + [H]", "enthalpy_of_homolysis_kcal_per_mol": 110.8}
{"bond": "C-H", "radicals_formed": "NC(=O)c1c[c]c(CF)cc1 + [H]", "enthalpy_of_homolysis_kcal_per_mol": 112.7}

**CC1C(Br)CC1C(N)=O**

{"bond": "C-Br", "radicals_formed": "CC1[CH]CC1C(N)=O + [Br]", "enthalpy_of_homolysis_kcal_per_mol": 73.9}
{"bond": "C-C", "radicals_formed": "CC1[CH]CC1Br + N[C]=O", "enthalpy_of_homolysis_kcal_per_mol": 89.2}
{"bond": "C-C", "radicals_formed": "[CH3] + NC(=O)C1[CH]C(Br)C1", "enthalpy_of_homolysis_kcal_per_mol": 90.4}
{"bond": "C-H", "radicals_formed": "CC1[C](C(N)=O)CC1Br + [H]", "enthalpy_of_homolysis_kcal_per_mol": 95.3}
{"bond": "C-H", "radicals_formed": "C[C]1C(Br)CC1C(N)=O + [H]", "enthalpy_of_homolysis_kcal_per_mol": 96.5}
{"bond": "C-H", "radicals_formed": "CC1[C](Br)CC1C(N)=O + [H]", "enthalpy_of_homolysis_kcal_per_mol": 98.7}
{"bond": "C-N", "radicals_formed": "CC1C(Br)CC1[C]=O + [NH2]", "enthalpy_of_homolysis_kcal_per_mol": 99.1}
{"bond": "C-H", "radicals_formed": "CC1C(Br)[CH]C1C(N)=O + [H]", "enthalpy_of_homolysis_kcal_per_mol": 100.0}
{"bond": "C-H", "radicals_formed": "[CH2]C1C(Br)CC1C(N)=O + [H]", "enthalpy_of_homolysis_kcal_per_mol": 100.9}
{"bond": "N-H", "radicals_formed": "CC1C(Br)CC1C([NH])=O + [H]", "enthalpy_of_homolysis_kcal_per_mol": 112.3}